# Vibrations (calculated, isolated molecules, harmonic)

## CP(C)n1ncc2cncc(C(F)(F)F)c21, C9H9F3N3P

Vibrational wavenumbers, cm⁻¹: 29, 38, 85, 119, 124, 173, 186, 202, 206, 225, 227, 291, 315, 324, 337, 377, 448, 489, 512, 551, 600, 616, 636, 661, 677, 700, 727, 739, 783, 838, 872, 872, 882, 913, 933, 978, 983, 984, 1029, 1082, 1141, 1182, 1206, 1213, 1252, 1314, 1327, 1336, 1346, 1351, 1373, 1443, 1456, 1468, 1470, 1477, 1486, 1542, 1618, 1644, 3037, 3038, 3126, 3127, 3144, 3144, 3172, 3216, 3248
Zero-point energy: 464.5 kJ/mol
Entropy at 298.15 K (vibrations below 60 cm^-1 counted as 60): 503.3 J/(mol K)
Rotational constants (GHz): 0.642, 0.475, 0.310

## CP(C)n1nccn1, C4H8N3P

Vibrational wavenumbers, cm⁻¹: 38, 112, 189, 194, 210, 266, 288, 357, 473, 671, 689, 699, 727, 837, 842, 883, 897, 911, 970, 973, 982, 1088, 1157, 1246, 1270, 1300, 1316, 1331, 1447, 1457, 1469, 1469, 1485, 1500, 3037, 3038, 3127, 3128, 3141, 3142, 3264, 3282
Zero-point energy: 328.4 kJ/mol
Entropy at 298.15 K (vibrations below 60 cm^-1 counted as 60): 379.8 J/(mol K)
Rotational constants (GHz): 3.696, 1.222, 1.200

## CP(C)n1ncnc1N, C4H9N4P

Vibrational wavenumbers, cm⁻¹: 55, 96, 167, 186, 210, 233, 250, 306, 330, 358, 450, 498, 558, 662, 703, 732, 743, 760, 840, 885, 911, 913, 972, 983, 1061, 1138, 1180, 1236, 1300, 1316, 1330, 1435, 1456, 1469, 1470, 1485, 1553, 1584, 1657, 3038, 3040, 3130, 3132, 3142, 3144, 3261, 3576, 3694
Zero-point energy: 374.6 kJ/mol
Entropy at 298.15 K (vibrations below 60 cm^-1 counted as 60): 405.0 J/(mol K)
Rotational constants (GHz): 2.372, 1.115, 0.941

## CP(C)n1ncnn1, C3H7N4P

Vibrational wavenumbers, cm⁻¹: 44, 114, 186, 194, 208, 261, 294, 349, 466, 698, 702, 721, 730, 839, 885, 899, 910, 981, 1011, 1032, 1143, 1174, 1228, 1282, 1312, 1319, 1334, 1457, 1469, 1469, 1482, 1487, 3039, 3040, 3130, 3131, 3145, 3145, 3290
Zero-point energy: 296.7 kJ/mol
Entropy at 298.15 K (vibrations below 60 cm^-1 counted as 60): 378.7 J/(mol K)
Rotational constants (GHz): 3.773, 1.214, 1.202

## CP(C)n1nnc(Sc2cnnnc2N(O)B(O)O)n1, C6H10BN8O3PS

Vibrational wavenumbers, cm⁻¹: 10, 27, 31, 70, 73, 89, 102, 118, 152, 172, 191, 209, 218, 230, 249, 256, 288, 304, 318, 338, 364, 375, 386, 416, 441, 481, 555, 562, 593, 594, 603, 656, 698, 711, 711, 731, 756, 775, 795, 806, 831, 841, 886, 910, 973, 983, 988, 1024, 1027, 1046, 1084, 1088, 1118, 1146, 1165, 1189, 1219, 1275, 1290, 1321, 1329, 1336, 1340, 1372, 1408, 1436, 1457, 1467, 1469, 1484, 1521, 1534, 1557, 1568, 3039, 3041, 3130, 3131, 3145, 3148, 3196, 3439, 3644, 3851
Zero-point energy: 537.7 kJ/mol
Entropy at 298.15 K (vibrations below 60 cm^-1 counted as 60): 602.3 J/(mol K)
Rotational constants (GHz): 0.472, 0.166, 0.147

## CP(C)n1nnc2c(F)cnnc21, C6H7FN5P

Vibrational wavenumbers, cm⁻¹: 51, 74, 135, 169, 201, 207, 222, 232, 274, 280, 334, 335, 399, 504, 577, 588, 639, 673, 686, 692, 698, 726, 801, 841, 888, 905, 908, 922, 984, 1031, 1085, 1141, 1194, 1200, 1280, 1320, 1324, 1335, 1340, 1415, 1459, 1472, 1475, 1488, 1490, 1603, 1658, 3038, 3038, 3126, 3127, 3145, 3146, 3217
Zero-point energy: 365.4 kJ/mol
Entropy at 298.15 K (vibrations below 60 cm^-1 counted as 60): 445.9 J/(mol K)
Rotational constants (GHz): 1.487, 0.506, 0.418